# Bonds broken and formed, computed (gas phase, 298.15 K, bond dissociation enthalpies in kJ/mol, ±2 kJ/mol)

C#CCC1=CC1 + O → OCC1=CC1 + C#C; broken C-C in C#CCC1=CC1 451.4, O-H in O 496.4; formed C-O in OCC1=CC1 323.5, C-H in C#C 557.2; ΔH 947.8 - 880.7 = 67.1 kJ/mol

CC(=O)CCCC(=O)O + ClCl → O=C(O)Cl + CC(=O)CCCCl; broken C-C in CC(=O)CCCC(=O)O 393.6, Cl-Cl in ClCl 242.0; formed C-Cl in O=C(O)Cl 352.0, C-Cl in CC(=O)CCCCl 360.1; ΔH 635.6 - 712.1 = -76.5 kJ/mol

COC(=O)C=CP + S → COC(=O)S + C=CP; broken C-C in COC(=O)C=CP 437.2, S-H in S 380.5; formed C-S in COC(=O)S 331.8, C-H in C=CP 455.9; ΔH 817.7 - 787.7 = 30.0 kJ/mol

CSN1CCOC(N)C1 + N → NN + CSN1CCOCC1; broken N-C in CSN1CCOC(N)C1 382.4, N-H in N 448.6; formed N-N in NN 273.5, C-H in CSN1CCOCC1 407.6; ΔH 831.0 - 681.1 = 149.9 kJ/mol